Acidities, computed (gas phase, 298.15 K, machine-learned potential, ±2 kJ/mol)

CC(=O)CNCC#N:

| ion formed | atom | deprotonation enthalpy (kJ/mol) |
| --- | --- | --- |
| CC(=O)[CH-]NCC#N | C | 1478.8 |
| [CH2-]C(=O)CNCC#N | C | 1484.4 |
| CC(=O)C[N-]CC#N | N | 1531.6 |
| CC(=O)CN[CH-]C#N | C | 1545.4 |

CC(=O)CNCC(C)=O:

| ion formed | atom | deprotonation enthalpy (kJ/mol) |
| --- | --- | --- |
| [CH2-]C(=O)CNCC(C)=O | C | 1494.4 |
| CC(=O)[CH-]NCC(C)=O | C | 1498.9 |
| CC(=O)C[N-]CC(C)=O | N | 1550.0 |